Calculated conformers of OO[C@@H]1CCC[C@@H]1C(F)(F)F (gas phase, atoms numbered as in the SMILES, hydrogens last, ±0.1 kcal/mol):

| conformer | shape | ΔE (kcal/mol) |
| --- | --- | --- |
| 1 | H12-O1-O2-C3 -104°; O1-O2-C3-C4 -161°; C6-C7-C8-F9 -56° | 0.00 |
| 2 | H12-O1-O2-C3 -116°; O1-O2-C3-C4 -68°; C6-C7-C8-F9 -173° | 0.27 |
| 3 | H12-O1-O2-C3 123°; O1-O2-C3-C4 -173°; C6-C7-C8-F9 -61° | 1.76 |
| 4 | H12-O1-O2-C3 -132°; O1-O2-C3-C4 50°; C6-C7-C8-F9 -53° | 2.03 |
| 5 | H12-O1-O2-C3 105°; O1-O2-C3-C4 48°; C6-C7-C8-F9 61° | 2.87 |